**Bonds broken and formed, calculated (gas phase, 298.15 K, bond dissociation enthalpies in kJ/mol, ±2 kJ/mol)**

C=COCC(=C)N + OO (hydrogen peroxide) → C=COCC(=C)O + NO (hydroxylamine): ΔH -85 kJ/mol
  broken: C-N in C=COCC(=C)N 434, O-O in OO (hydrogen peroxide) 210
  formed: C-O in C=COCC(=C)O 463, N-O in NO (hydroxylamine) 266

O=CC1CCN(C=O)C1 + CCl (chloromethane) → C (methane) + O=CC1CC(Cl)N(C=O)C1: ΔH -32 kJ/mol
  broken: H-C in O=CC1CCN(C=O)C1 385, C-Cl in CCl (chloromethane) 350
  formed: H-C in C (methane) 438, C-Cl in O=CC1CC(Cl)N(C=O)C1 329